# Geometry (calculated, isolated molecules, Å, at the energy minimum)

34
C11H21NS
C -2.72 -0.09 0.26
S -0.13 -1.89 0.78
H -0.64 1.99 -1.55
H 1.37 -0.17 2.74
H -0.81 -0.28 -2.58
C -1.46 0.21 -0.56
H -1.61 2.36 -0.13
H 2.91 1.60 1.96
H 2.53 -1.16 -1.57
H -0.99 0.25 2.27
H -0.57 1.72 1.40
H 2.68 -0.57 0.90
H 3.18 0.73 -0.18
H -2.81 0.55 1.13
N 2.06 1.37 1.45
C 1.16 0.10 -0.47
C -1.54 -0.61 -1.85
C -0.17 -0.10 0.30
H 1.05 0.96 -1.14
H 0.88 -1.24 -2.16
H -1.41 -1.68 -1.66
C -1.52 1.69 -0.98
H 0.95 1.48 3.22
H -2.73 -1.13 0.58
H 0.90 -3.24 -0.93
H -2.53 -0.47 -2.29
H -3.60 0.08 -0.36
C 2.36 0.38 0.44
C 1.21 -2.37 -0.36
C 1.07 0.81 2.36
H -2.39 1.84 -1.61
C 1.48 -1.17 -1.26
C -0.24 0.70 1.62
H 2.08 -2.64 0.23

Structure: CC(C)(C)[C@]12CCNC[C@H]1CCS2

34
C11H21NS
H 1.33 0.97 -2.95
H -2.47 -2.25 -1.30
C 0.63 0.63 -0.94
C -0.44 -0.41 1.32
C -0.47 -1.74 -0.72
C 1.86 1.45 -0.50
C -0.51 1.66 -1.05
H -0.22 2.40 -1.80
H 0.49 1.44 1.96
C 0.95 0.14 -2.36
H -0.04 -2.01 -1.68
H -0.65 2.20 -0.11
H 2.64 0.50 2.07
H 0.09 0.35 3.28
C -1.95 -1.39 -0.88
H 2.77 0.85 -0.52
S 1.88 -1.32 0.65
H 1.98 2.28 -1.20
C 1.86 -0.25 2.14
H -2.75 -1.86 0.91
H -2.08 -0.58 -1.60
H -2.38 -0.02 2.16
H -0.47 -1.42 1.75
H -2.05 0.95 0.74
C 0.32 -0.62 -0.01
N -2.63 -1.02 0.36
H 2.06 -0.89 3.00
C -1.91 -0.03 1.17
H 1.75 1.88 0.49
H 0.07 -0.26 -2.86
H 1.72 -0.63 -2.33
C 0.46 0.39 2.25
H -0.39 -2.63 -0.08
H -1.46 1.24 -1.36

Structure: CC(C)(C)[C@]12CCNC[C@@H]1CCS2

44
C12H25N3O2S2
H -1.51 -1.68 3.71
N -2.46 2.05 -2.71
H 0.74 -0.61 3.24
H 0.32 1.92 1.69
H -0.46 -2.63 2.71
N -0.86 0.50 -0.90
C -1.04 -1.71 2.73
C 0.30 -0.19 1.13
H -2.27 1.26 -2.08
H -1.17 -2.37 -0.05
H -0.71 4.04 -2.31
H 2.62 -1.70 -1.08
C -0.15 1.70 -0.43
C -0.11 3.28 -2.78
C -1.76 -1.56 0.37
H 0.89 -1.66 -1.37
C 1.70 -1.14 -0.86
O -1.71 3.08 -4.81
H -3.33 2.02 -3.21
H 0.55 3.74 -3.52
H 0.49 -3.08 0.79
H 2.24 -3.13 0.67
H 2.70 -0.38 2.35
H -1.69 0.42 0.94
H -0.91 2.45 -0.18
C 2.81 -0.60 1.28
H 1.49 -2.68 2.19
O -0.55 1.03 -4.03
S -1.22 2.26 -3.75
H 3.58 -1.37 1.19
H 1.82 -0.15 -1.29
N -2.13 -1.86 1.75
H -0.26 0.00 -1.55
H -0.66 0.40 2.95
C 1.40 -2.58 1.11
H -2.68 -1.50 -0.22
H -2.89 -1.24 2.01
C -0.12 -0.48 2.58
C -1.03 -0.24 0.35
S 0.98 2.44 -1.62
C 0.64 1.30 0.86
C 1.50 -1.12 0.66
H 1.70 1.49 0.72
H 3.20 0.29 0.79

Structure: CC(C)(C)[C@]12CCNC[C@@H]1N[C@H](SCS(N)(=O)=O)C2

44
C12H25N3O2S2
S -1.76 -0.89 4.04
N -1.90 -2.19 3.08
C -0.01 -0.59 4.32
H 2.75 -0.61 -1.38
C 0.33 0.12 1.62
H 0.27 1.08 -3.52
H 0.03 0.44 4.68
H 1.55 2.99 -0.50
N -0.20 -1.60 -2.68
C 1.44 0.47 0.58
C 1.79 -0.39 -1.85
C -0.99 -1.54 -1.44
C 0.81 0.22 -0.81
H 0.83 3.48 -2.02
H 0.31 -1.26 5.12
H -1.52 -0.02 0.78
H -0.51 -2.37 -3.26
H 1.70 -1.83 -3.45
H -0.65 2.26 0.55
H 2.28 -0.22 0.71
S 1.10 -0.86 2.94
C -0.10 -0.95 -0.38
H 0.63 -1.74 -0.13
H -1.27 0.68 -2.80
H -1.60 -3.05 3.53
H 2.12 2.28 -2.01
C 1.24 -1.69 -2.48
H 1.82 1.47 0.75
H -0.85 2.37 -3.08
O -2.24 0.22 3.29
H -0.10 1.00 2.09
H 1.53 -2.55 -1.86
C 1.24 2.63 -1.48
H -1.47 -2.00 2.17
H -1.88 -0.92 -1.60
O -2.32 -1.22 5.32
H 2.00 0.32 -2.64
H -1.33 -2.53 -1.11
C 0.15 1.54 -1.37
C -0.96 2.11 -0.48
N -0.71 -0.62 0.90
C -0.46 1.39 -2.77
H -1.86 1.49 -0.50
H -1.25 3.09 -0.87

Structure: CC(C)(C)[C@]12CCNC[C@@H]1N[C@@H](SCS(N)(=O)=O)C2

33
C11H19NO2
H -1.93 1.50 0.54
C 0.03 0.76 1.00
H -1.26 2.45 -1.59
H -2.44 -2.27 -0.15
O -0.59 4.20 0.88
C 1.85 -0.25 -0.21
H 2.26 -0.39 -1.21
C -0.81 3.10 1.32
H -2.29 -0.65 -0.85
N -0.17 0.66 -1.37
H 1.08 -2.75 0.83
C -0.14 -2.25 -1.51
H -0.51 -1.68 -2.36
C -0.41 -1.52 -0.20
H -0.40 0.23 1.85
H -0.59 -3.27 1.03
H 2.27 1.88 -0.30
C 0.31 -0.14 -0.23
H -0.64 -3.22 -1.51
C -0.47 2.03 -0.97
H 0.93 -2.43 -1.65
H 2.18 -1.07 0.42
O 1.28 1.31 1.43
H 0.01 -1.88 1.92
C -0.90 1.86 0.48
H -0.97 2.95 2.40
H -2.18 -0.88 0.90
C 2.26 1.07 0.42
C 0.06 -2.40 0.96
H 0.48 0.62 -2.15
C -1.92 -1.31 -0.07
H 0.39 2.71 -1.01
H 3.23 1.03 0.92

Structure: CC(C)(C)[C@]12CCO[C@H]1[C@@H](C=O)CN2

48
C17H30O
C 0.07 0.95 -0.12
C -1.32 1.35 -2.41
C -0.45 -0.53 -0.01
H -1.85 -1.18 -3.13
H 2.13 -0.47 -1.34
C 0.04 3.28 0.97
H 3.41 -0.13 -0.19
C 1.60 0.97 0.19
H -2.60 2.79 1.26
C -0.02 1.48 -1.58
C -0.67 1.92 0.88
C 2.01 -2.85 -0.07
H -2.70 1.28 0.35
H 0.09 3.78 -0.00
H -2.18 2.77 -0.44
H -1.30 0.45 2.38
H -0.39 -2.98 2.22
H -1.46 -0.50 0.40
H -1.06 1.08 -3.44
C 1.88 -1.47 0.56
H -1.84 2.30 -2.44
H 1.64 -4.02 1.70
H -0.54 -2.32 -1.26
C -1.89 -0.91 -2.06
H 1.64 -2.83 -1.10
C -0.71 1.36 2.31
H 0.28 1.16 2.72
H -1.19 2.10 2.96
H 1.04 3.20 1.37
H -2.70 -1.49 -1.61
C 0.40 -1.35 0.98
H 2.48 -1.47 1.48
H 3.04 -3.21 -0.10
H -0.54 3.93 1.63
C -2.12 2.19 0.48
H 0.78 -4.63 0.30
C -0.58 -1.24 -1.38
C 1.10 -3.72 0.80
H -0.96 -3.02 0.57
H 0.79 0.99 -2.14
O -2.28 0.43 -1.92
H 1.76 1.07 1.26
H 2.04 1.86 -0.27
C -0.08 -2.81 1.19
H 0.26 -0.99 -2.03
H 0.36 -0.83 1.93
C 2.33 -0.28 -0.28
H 0.25 2.53 -1.58

Structure: CC(C)(C)[C@]12CCOCC[C@H]1[C@H]1CCC[C@H]1CC2